# Proton affinities (computed, gas phase, 298.15 K, from a machine-learned potential, ±0.02 eV)

## Cc1c[nH]c(NC(=O)Nc2cccc(Cl)c2Cl)n1

ion formed	atom	proton affinity (eV)
Cc1c[nH]c(NC(=O)Nc2cccc(Cl)c2Cl)[nH+]1	N	10.038

## O=S(=O)(CF)NCCl

ion formed	atom	proton affinity (eV)
O=S(=[OH+])(CF)NCCl	O	7.848

## Clc1cccc(OCC2CC2)c1

ion formed	atom	proton affinity (eV)
Clc1cccc([OH+]CC2CC2)c1	O	8.319

## N#CCC(=O)c1cccc(C2CC2)c1

ion formed	atom	proton affinity (eV)
N#CCC(=[OH+])c1cccc(C2CC2)c1	O	8.668
[NH+]#CCC(=O)c1cccc(C2CC2)c1	N	8.404

## CC(C)C1CC(=O)N(F)C1

ion formed	atom	proton affinity (eV)
CC(C)C1CC(=[OH+])N(F)C1	O	8.988